Bond strengths, computed (isolated molecules, 298.15 K, machine-learned potential, ±0.6 kcal/mol)

CSc1cc2cccc(C=O)c2[nH]1:

{"bond": "C-S", "radicals_formed": "[CH3] (methyl radical) + O=Cc1cccc2cc([S])[nH]c12", "bond_dissociation_enthalpy_kcal_per_mol": 60.6}
{"bond": "C-S", "radicals_formed": "C[S] + O=Cc1cccc2c[c][nH]c12", "bond_dissociation_enthalpy_kcal_per_mol": 93.1}
{"bond": "C-C", "radicals_formed": "CSc1cc2ccc[c]c2[nH]1 + [CH]=O (formyl radical)", "bond_dissociation_enthalpy_kcal_per_mol": 105.1}
{"bond": "C-H", "radicals_formed": "[CH2]Sc1cc2cccc(C=O)c2[nH]1 + [H] (hydrogen atom)", "bond_dissociation_enthalpy_kcal_per_mol": 95.0}
{"bond": "C-H", "radicals_formed": "CSc1[c]c2cccc(C=O)c2[nH]1 + [H] (hydrogen atom)", "bond_dissociation_enthalpy_kcal_per_mol": 120.2}
{"bond": "C-H", "radicals_formed": "CSc1cc2[c]ccc(C=O)c2[nH]1 + [H] (hydrogen atom)", "bond_dissociation_enthalpy_kcal_per_mol": 113.0}
{"bond": "C-H", "radicals_formed": "CSc1cc2c[c]cc(C=O)c2[nH]1 + [H] (hydrogen atom)", "bond_dissociation_enthalpy_kcal_per_mol": 113.4}
{"bond": "C-H", "radicals_formed": "CSc1cc2cc[c]c(C=O)c2[nH]1 + [H] (hydrogen atom)", "bond_dissociation_enthalpy_kcal_per_mol": 113.7}
{"bond": "C-H", "radicals_formed": "CSc1cc2cccc([C]=O)c2[nH]1 + [H] (hydrogen atom)", "bond_dissociation_enthalpy_kcal_per_mol": 92.3}
{"bond": "N-H", "radicals_formed": "CSC1=Cc2cccc(C=O)c2[N]1 + [H] (hydrogen atom)", "bond_dissociation_enthalpy_kcal_per_mol": 95.3}

CSc1cc2cccc(CN)c2[nH]1:

{"bond": "C-S", "radicals_formed": "[CH3] (methyl radical) + NCc1cccc2cc([S])[nH]c12", "bond_dissociation_enthalpy_kcal_per_mol": 59.0}
{"bond": "C-S", "radicals_formed": "C[S] + NCc1cccc2c[c][nH]c12", "bond_dissociation_enthalpy_kcal_per_mol": 93.0}
{"bond": "C-C", "radicals_formed": "CSc1cc2ccc[c]c2[nH]1 + [CH2]N", "bond_dissociation_enthalpy_kcal_per_mol": 99.7}
{"bond": "C-N", "radicals_formed": "[CH2]c1cccc2cc(SC)[nH]c12 + [NH2] (amino radical)", "bond_dissociation_enthalpy_kcal_per_mol": 75.2}
{"bond": "C-H", "radicals_formed": "[CH2]Sc1cc2cccc(CN)c2[nH]1 + [H] (hydrogen atom)", "bond_dissociation_enthalpy_kcal_per_mol": 94.4}
{"bond": "C-H", "radicals_formed": "CSc1[c]c2cccc(CN)c2[nH]1 + [H] (hydrogen atom)", "bond_dissociation_enthalpy_kcal_per_mol": 120.1}
{"bond": "C-H", "radicals_formed": "CSc1cc2[c]ccc(CN)c2[nH]1 + [H] (hydrogen atom)", "bond_dissociation_enthalpy_kcal_per_mol": 113.2}
{"bond": "C-H", "radicals_formed": "CSc1cc2c[c]cc(CN)c2[nH]1 + [H] (hydrogen atom)", "bond_dissociation_enthalpy_kcal_per_mol": 113.0}
{"bond": "C-H", "radicals_formed": "CSc1cc2cc[c]c(CN)c2[nH]1 + [H] (hydrogen atom)", "bond_dissociation_enthalpy_kcal_per_mol": 112.9}
{"bond": "C-H", "radicals_formed": "CSc1cc2cccc([CH]N)c2[nH]1 + [H] (hydrogen atom)", "bond_dissociation_enthalpy_kcal_per_mol": 83.7}
{"bond": "N-H", "radicals_formed": "CSc1cc2cccc(C[NH])c2[nH]1 + [H] (hydrogen atom)", "bond_dissociation_enthalpy_kcal_per_mol": 100.9}
{"bond": "N-H", "radicals_formed": "CSC1=Cc2cccc(CN)c2[N]1 + [H] (hydrogen atom)", "bond_dissociation_enthalpy_kcal_per_mol": 91.8}

CSc1cc2cccc(Cc3ccccc3)c2[nH]1:

{"bond": "C-S", "radicals_formed": "[CH3] (methyl radical) + [S]c1cc2cccc(Cc3ccccc3)c2[nH]1", "bond_dissociation_enthalpy_kcal_per_mol": 59.4}
{"bond": "C-S", "radicals_formed": "C[S] + [c]1cc2cccc(Cc3ccccc3)c2[nH]1", "bond_dissociation_enthalpy_kcal_per_mol": 93.7}
{"bond": "C-C", "radicals_formed": "CSc1cc2ccc[c]c2[nH]1 + [CH2]c1ccccc1 (benzyl radical)", "bond_dissociation_enthalpy_kcal_per_mol": 94.4}
{"bond": "C-C", "radicals_formed": "[CH2]c1cccc2cc(SC)[nH]c12 + [c]1ccccc1 (phenyl radical)", "bond_dissociation_enthalpy_kcal_per_mol": 91.8}
{"bond": "C-H", "radicals_formed": "[CH2]Sc1cc2cccc(Cc3ccccc3)c2[nH]1 + [H] (hydrogen atom)", "bond_dissociation_enthalpy_kcal_per_mol": 94.3}
{"bond": "C-H", "radicals_formed": "CSc1[c]c2cccc(Cc3ccccc3)c2[nH]1 + [H] (hydrogen atom)", "bond_dissociation_enthalpy_kcal_per_mol": 120.2}
{"bond": "C-H", "radicals_formed": "CSc1cc2[c]ccc(Cc3ccccc3)c2[nH]1 + [H] (hydrogen atom)", "bond_dissociation_enthalpy_kcal_per_mol": 113.3}
{"bond": "C-H", "radicals_formed": "CSc1cc2c[c]cc(Cc3ccccc3)c2[nH]1 + [H] (hydrogen atom)", "bond_dissociation_enthalpy_kcal_per_mol": 112.9}
{"bond": "C-H", "radicals_formed": "CSc1cc2cc[c]c(Cc3ccccc3)c2[nH]1 + [H] (hydrogen atom)", "bond_dissociation_enthalpy_kcal_per_mol": 112.9}
{"bond": "C-H", "radicals_formed": "CSc1cc2cccc([CH]c3ccccc3)c2[nH]1 + [H] (hydrogen atom)", "bond_dissociation_enthalpy_kcal_per_mol": 84.1}
{"bond": "C-H", "radicals_formed": "CSc1cc2cccc(Cc3[c]cccc3)c2[nH]1 + [H] (hydrogen atom)", "bond_dissociation_enthalpy_kcal_per_mol": 112.6}
{"bond": "C-H", "radicals_formed": "CSc1cc2cccc(Cc3c[c]ccc3)c2[nH]1 + [H] (hydrogen atom)", "bond_dissociation_enthalpy_kcal_per_mol": 112.5}
{"bond": "C-H", "radicals_formed": "CSc1cc2cccc(Cc3cc[c]cc3)c2[nH]1 + [H] (hydrogen atom)", "bond_dissociation_enthalpy_kcal_per_mol": 112.9}
{"bond": "N-H", "radicals_formed": "CSC1=Cc2cccc(Cc3ccccc3)c2[N]1 + [H] (hydrogen atom)", "bond_dissociation_enthalpy_kcal_per_mol": 90.9}

CSc1cc2cccc(F)c2[nH]1:

{"bond": "C-S", "radicals_formed": "[CH3] (methyl radical) + Fc1cccc2cc([S])[nH]c12", "bond_dissociation_enthalpy_kcal_per_mol": 59.4}
{"bond": "C-S", "radicals_formed": "C[S] + Fc1cccc2c[c][nH]c12", "bond_dissociation_enthalpy_kcal_per_mol": 93.0}
{"bond": "C-F", "radicals_formed": "CSc1cc2ccc[c]c2[nH]1 + [F] (fluorine atom)", "bond_dissociation_enthalpy_kcal_per_mol": 125.6}
{"bond": "C-H", "radicals_formed": "[CH2]Sc1cc2cccc(F)c2[nH]1 + [H] (hydrogen atom)", "bond_dissociation_enthalpy_kcal_per_mol": 94.9}
{"bond": "C-H", "radicals_formed": "CSc1[c]c2cccc(F)c2[nH]1 + [H] (hydrogen atom)", "bond_dissociation_enthalpy_kcal_per_mol": 120.2}
{"bond": "C-H", "radicals_formed": "CSc1cc2[c]ccc(F)c2[nH]1 + [H] (hydrogen atom)", "bond_dissociation_enthalpy_kcal_per_mol": 114.0}
{"bond": "C-H", "radicals_formed": "CSc1cc2c[c]cc(F)c2[nH]1 + [H] (hydrogen atom)", "bond_dissociation_enthalpy_kcal_per_mol": 113.3}
{"bond": "C-H", "radicals_formed": "CSc1cc2cc[c]c(F)c2[nH]1 + [H] (hydrogen atom)", "bond_dissociation_enthalpy_kcal_per_mol": 115.5}
{"bond": "N-H", "radicals_formed": "CSC1=Cc2cccc(F)c2[N]1 + [H] (hydrogen atom)", "bond_dissociation_enthalpy_kcal_per_mol": 91.3}